# Computed bond strengths (isolated molecules, 298.15 K, ±0.5 kcal/mol)

## CSC1CN(C)CCO1

| bond | radicals formed | bond dissociation enthalpy (kcal/mol) |
| --- | --- | --- |
| C-S | C[S] + CN1C[CH]OCC1 | 71.7 |
| C-S | [CH3] + CN1CCOC([S])C1 | 73.9 |
| C-N | CSC1C[N]CCO1 + [CH3] | 80.5 |
| C-H | CS[C]1CN(C)CCO1 + [H] | 92.9 |
| C-H | CSC1[CH]N(C)CCO1 + [H] | 93.2 |
| C-H | CSC1CN(C)[CH]CO1 + [H] | 93.5 |
| C-H | [CH2]N1CCOC(SC)C1 + [H] | 93.6 |
| C-H | [CH2]SC1CN(C)CCO1 + [H] | 95.2 |
| C-H | CSC1CN(C)C[CH]O1 + [H] | 97.8 |

## CC(C)C=C(C1CC1)S(C)=O

| bond | radicals formed | bond dissociation enthalpy (kcal/mol) |
| --- | --- | --- |
| C-S | CC(C)C=C([S]=O)C1CC1 + [CH3] | 51.6 |
| C-S | CC(C)C=[C]C1CC1 + C[S]=O | 62.2 |
| C-C | [CH3] + C[CH]C=C(C1CC1)S(C)=O | 72.7 |
| C-H | C[C](C)C=C(C1CC1)S(C)=O + [H] | 83.8 |
| C-H | CC(C)C=C([C]1CC1)S(C)=O + [H] | 95.7 |
| C-C | C[CH]C + [CH]=C(C1CC1)S(C)=O | 99.6 |
| C-H | [CH2]S(=O)C(=CC(C)C)C1CC1 + [H] | 101.6 |
| C-H | [CH2]C(C)C=C(C1CC1)S(C)=O + [H] | 102.4 |
| C-H | CC(C)[C]=C(C1CC1)S(C)=O + [H] | 107.1 |
| C-C | CC(C)C=[C]S(C)=O + [CH]1CC1 | 108.4 |
| C-H | CC(C)C=C(C1[CH]C1)S(C)=O + [H] | 109.4 |